## Calculated isomers (isolated molecules, 298.15 K)

### C13H26O3S (±1.1 kJ/mol)

| isomer | ΔH relative to the lowest isomer listed (kJ/mol) |
| --- | --- |
| CCOCC(C)(C)[C@@H]1CCC[C@@](OC)(SC)O1 | 2 |
| CCOCC(C)(C)[C@@H]1CCC[C@](OC)(SC)O1 | 0 |

### C7H14N2O4S (±1 kJ/mol)

| isomer | ΔH relative to the lowest isomer listed (kJ/mol) |
| --- | --- |
| O=S(=O)(N[C@@H](O)[C@H]1CN1)[C@@H]1CCOC1 | 3 |
| O=S(=O)(N[C@@H](O)[C@H]1CN1)[C@H]1CCOC1 | 1 |
| O=S(=O)(N[C@@H](O)[C@@H]1CN1)[C@H]1CCOC1 | 0 |
| O=S(=O)(N[C@@H](O)[C@@H]1CN1)[C@@H]1CCOC1 | 0 |

### C10H16O4 (±1 kJ/mol)

| isomer | ΔH relative to the lowest isomer listed (kJ/mol) |
| --- | --- |
| CC(C)(C)[C@@H]1C(=O)OC[C@@H]1CC(=O)O | 10 |
| CC(C)(C)[C@@H]1C(=O)OC[C@H]1CC(=O)O | 0 |

### C6H12O3S (±1.9 kJ/mol)

| isomer | ΔH relative to the lowest isomer listed (kJ/mol) |
| --- | --- |
| COC[C@@H](O)/C=C/[S@](C)=O | 98 |
| C[S@@](=O)[C@H](O)/C=C/CCO | 47 |
| CC[C@@H](O)/C=C/S(C)(=O)=O | 0 |

### C10H17N (±0.9 kJ/mol)

| isomer | ΔH relative to the lowest isomer listed (kJ/mol) |
| --- | --- |
| C#C[C@@H]1CCC[C@H](N(C)C)C1 | 1 |
| C#C[C@@H]1CCC[C@@H](N(C)C)C1 | 0 |

### C5H7F3OS (±0.8 kJ/mol)

| isomer | ΔH relative to the lowest isomer listed (kJ/mol) |
| --- | --- |
| FC(F)(F)[C@@H]1CO[C@H](S)C1 | 3 |
| FC(F)(F)[C@@H]1CO[C@@H](S)C1 | 0 |

### C5H9ClO4 (±0.8 kJ/mol)

| isomer | ΔH relative to the lowest isomer listed (kJ/mol) |
| --- | --- |
| O=C(O)[C@@H](O)[C@@H](O)CCCl | 1 |
| O=C(O)[C@@H](O)[C@H](O)CCCl | 0 |

### C9H10ClN (±0.9 kJ/mol)

| isomer | ΔH relative to the lowest isomer listed (kJ/mol) |
| --- | --- |
| Cc1ccc([C@@H]2N[C@@H]2Cl)cc1 | 6 |
| Cc1ccc([C@@H]2N[C@H]2Cl)cc1 | 0 |